Computed conformers of CN(C)CCCCCCO (isolated molecules, atoms numbered as in the SMILES, hydrogens last, ±0.004 eV)

conformer: shape | ΔE (eV)
- 1: C1-N2-C4-C5 -62°; N2-C4-C5-C6 -51°; C4-C5-C6-C7 -62°; C5-C6-C7-C8 81°; C6-C7-C8-C9 63°; hydrogen bond O10-H···N2 1.89 Å | 0.000
- 2: C1-N2-C4-C5 170°; N2-C4-C5-C6 -173°; C4-C5-C6-C7 180°; C5-C6-C7-C8 180°; C6-C7-C8-C9 178° | 0.112
- 3: C1-N2-C4-C5 172°; N2-C4-C5-C6 -58°; C4-C5-C6-C7 -174°; C5-C6-C7-C8 -65°; C6-C7-C8-C9 -176° | 0.124
- 4: C1-N2-C4-C5 -66°; N2-C4-C5-C6 -58°; C4-C5-C6-C7 179°; C5-C6-C7-C8 64°; C6-C7-C8-C9 177° | 0.126
- 5: C1-N2-C4-C5 66°; N2-C4-C5-C6 57°; C4-C5-C6-C7 177°; C5-C6-C7-C8 175°; C6-C7-C8-C9 64° | 0.129